Deprotonation enthalpies, computed (isolated molecules, 298.15 K, from a machine-learned potential, ±0.02 eV)

**CC(=O)OC(CCS)CC1CC1**

{"ion_formed": "CC(=O)OC(CC[S-])CC1CC1", "atom": "S", "deprotonation_enthalpy_ev": 15.130}
{"ion_formed": "[CH2-]C(=O)OC(CCS)CC1CC1", "atom": "C", "deprotonation_enthalpy_ev": 15.660}

**CC(=O)OC(CO)CCC(C)(C)C**

{"ion_formed": "[CH2-]C(=O)OC(CO)CCC(C)(C)C", "atom": "C", "deprotonation_enthalpy_ev": 15.588}
{"ion_formed": "CC(=O)OC(C[O-])CCC(C)(C)C", "atom": "O", "deprotonation_enthalpy_ev": 15.944}

**CC(=O)OC(CO)CCC=O**

{"ion_formed": "CC(=O)OC(CO)C[CH-]C=O", "atom": "C", "deprotonation_enthalpy_ev": 14.900}
{"ion_formed": "[CH2-]C(=O)OC(CO)CCC=O", "atom": "C", "deprotonation_enthalpy_ev": 15.460}
{"ion_formed": "CC(=O)OC(C[O-])CCC=O", "atom": "O", "deprotonation_enthalpy_ev": 15.721}